## Bond dissociation enthalpies, calculated (isolated molecules, 298.15 K, machine-learned potential, ±3 kJ/mol)

### CS(=O)(=O)c1cc([N+](=O)[O-])ccc1C(=O)O

bond: radicals formed; bond dissociation enthalpy (kJ/mol)
C-S: [CH3] (methyl radical) + O=C(O)c1ccc([N+](=O)[O-])cc1[S](=O)=O; 306
C-S: C[S](=O)=O + O=C(O)c1[c]cc([N+](=O)[O-])cc1; 325
C-C: CS(=O)(=O)c1[c]ccc([N+](=O)[O-])c1 + O=[C]O; 431
C-O: CS(=O)(=O)c1cc([N+](=O)[O-])ccc1[C]=O + [OH] (hydroxyl radical); 454
C-H: [CH2]S(=O)(=O)c1cc([N+](=O)[O-])ccc1C(=O)O + [H] (hydrogen atom); 436
C-H: CS(=O)(=O)c1[c]c([N+](=O)[O-])ccc1C(=O)O + [H] (hydrogen atom); 494
C-H: CS(=O)(=O)c1cc([N+](=O)[O-])[c]cc1C(=O)O + [H] (hydrogen atom); 486
C-H: CS(=O)(=O)c1cc([N+](=O)[O-])c[c]c1C(=O)O + [H] (hydrogen atom); 480
O-H: CS(=O)(=O)c1cc([N+](=O)[O-])ccc1C([O])=O + [H] (hydrogen atom); 467
C-N: CS(=O)(=O)c1c[c]ccc1C(=O)O + O=[N+][O-]; 297

### CS(=O)(=O)c1cc([N+](=O)[O-])ccc1S

C-S: [CH3] (methyl radical) + O=[N+]([O-])c1ccc(S)c([S](=O)=O)c1; 310
C-S: C[S](=O)=O + O=[N+]([O-])c1c[c]c(S)cc1; 342
C-S: CS(=O)(=O)c1[c]ccc([N+](=O)[O-])c1 + [SH] (sulfanyl radical); 379
C-H: [CH2]S(=O)(=O)c1cc([N+](=O)[O-])ccc1S + [H] (hydrogen atom); 438
C-H: CS(=O)(=O)c1[c]c([N+](=O)[O-])ccc1S + [H] (hydrogen atom); 492
C-H: CS(=O)(=O)c1cc([N+](=O)[O-])[c]cc1S + [H] (hydrogen atom); 485
C-H: CS(=O)(=O)c1cc([N+](=O)[O-])c[c]c1S + [H] (hydrogen atom); 478
S-H: CS(=O)(=O)c1cc([N+](=O)[O-])ccc1[S] + [H] (hydrogen atom); 362
C-N: CS(=O)(=O)c1c[c]ccc1S + O=[N+][O-]; 303

### CS(=O)(=O)c1ccc(C(N)=O)cc1C(=O)O

C-S: [CH3] (methyl radical) + NC(=O)c1ccc([S](=O)=O)c(C(=O)O)c1; 303
C-S: C[S](=O)=O + NC(=O)c1cc[c]c(C(=O)O)c1; 326
C-C: CS(=O)(=O)c1cc[c]cc1C(=O)O + N[C]=O; 419
C-N: CS(=O)(=O)c1ccc([C]=O)cc1C(=O)O + [NH2] (amino radical); 416
C-C: CS(=O)(=O)c1[c]cc(C(N)=O)cc1 + O=[C]O; 431
C-O: CS(=O)(=O)c1ccc(C(N)=O)cc1[C]=O + [OH] (hydroxyl radical); 452
C-H: [CH2]S(=O)(=O)c1ccc(C(N)=O)cc1C(=O)O + [H] (hydrogen atom); 436
C-H: CS(=O)(=O)c1[c]cc(C(N)=O)cc1C(=O)O + [H] (hydrogen atom); 482
C-H: CS(=O)(=O)c1c[c]c(C(N)=O)cc1C(=O)O + [H] (hydrogen atom); 467
N-H: CS(=O)(=O)c1ccc(C([NH])=O)cc1C(=O)O + [H] (hydrogen atom); 465
C-H: CS(=O)(=O)c1ccc(C(N)=O)[c]c1C(=O)O + [H] (hydrogen atom); 469
O-H: CS(=O)(=O)c1ccc(C(N)=O)cc1C([O])=O + [H] (hydrogen atom); 463

### CS(=O)(=O)c1ccc(C=O)c(C2CC2)c1

C-S: [CH3] (methyl radical) + O=Cc1ccc([S](=O)=O)cc1C1CC1; 301
C-S: C[S](=O)=O + O=Cc1cc[c]cc1C1CC1; 343
C-C: CS(=O)(=O)c1cc[c]c(C2CC2)c1 + [CH]=O (formyl radical); 400
C-C: CS(=O)(=O)c1c[c]c(C=O)cc1 + [CH]1CC1; 470
C-H: [CH2]S(=O)(=O)c1ccc(C=O)c(C2CC2)c1 + [H] (hydrogen atom); 436
C-H: CS(=O)(=O)c1[c]cc(C=O)c(C2CC2)c1 + [H] (hydrogen atom); 480
C-H: CS(=O)(=O)c1c[c]c(C=O)c(C2CC2)c1 + [H] (hydrogen atom); 476
C-H: CS(=O)(=O)c1ccc([C]=O)c(C2CC2)c1 + [H] (hydrogen atom); 374
C-H: CS(=O)(=O)c1ccc(C=O)c([C]2CC2)c1 + [H] (hydrogen atom); 403
C-H: CS(=O)(=O)c1ccc(C=O)c(C2[CH]C2)c1 + [H] (hydrogen atom); 456
C-H: CS(=O)(=O)c1[c]c(C2CC2)c(C=O)cc1 + [H] (hydrogen atom); 477